## Geometry and vibrations, computed (isolated molecules, Å, at the energy minimum)

### CC(C)(C)c1cc2ncccc2cn1, C12H14N2

Frequencies (harmonic, cm-1): 47, 75, 173, 183, 196, 237, 273, 278, 323, 323, 330, 382, 382, 433, 475, 483, 517, 541, 561, 618, 688, 739, 787, 801, 823, 833, 910, 918, 946, 950, 957, 961, 965, 979, 1001, 1047, 1051, 1052, 1112, 1139, 1198, 1246, 1251, 1258, 1289, 1317, 1351, 1367, 1392, 1398, 1406, 1425, 1470, 1480, 1483, 1497, 1498, 1505, 1509, 1512, 1533, 1615, 1634, 1663, 3029, 3030, 3034, 3102, 3104, 3108, 3111, 3130, 3132, 3138, 3164, 3181, 3211, 3224
Zero-point energy: 147.9 kcal/mol
Entropy at 298.15 K (vibrations below 60 cm^-1 counted as 60): 446.9 J/(mol K)
Rotational constants (GHz): 1.771, 0.422, 0.368

28
C12H14N2
H 2.2580 -1.3050 1.7271
C 2.6322 -1.2353 0.7049
H 3.7209 -1.1789 0.7421
C 0.5612 -0.1304 -0.0813
C -1.1563 -1.4365 -0.8886
H 2.3468 -0.8068 -1.9878
H 3.5826 1.3021 0.8022
H 2.2588 0.9586 -1.9412
H 2.1323 1.2320 1.8004
N -2.5703 1.4617 0.9041
C -0.3170 0.7684 0.4733
C -2.1482 -0.5758 -0.3568
H 2.3461 -2.1385 0.1702
C 2.4943 1.2514 0.7720
H 0.0164 1.6415 1.0123
C -4.3939 0.1095 0.0692
H -1.4656 -2.3218 -1.4358
C -1.7091 0.5631 0.3472
C 2.0710 0.0050 0.0029
C 2.6330 0.0762 -1.4203
H -3.8954 -1.6636 -1.0290
C -3.5347 -0.7960 -0.4920
N 0.1302 -1.2369 -0.7648
H 2.1311 2.1617 0.2940
H 3.7216 0.1350 -1.3861
H -5.4652 -0.0064 -0.0015
C -3.8544 1.2219 0.7574
H -4.5265 1.9438 1.2058

### C[C@@H](C=O)CC(=O)O, C5H8O3

Frequencies (harmonic, cm-1): 39, 82, 106, 160, 233, 275, 304, 393, 440, 515, 630, 648, 684, 855, 891, 922, 942, 966, 1082, 1114, 1171, 1193, 1241, 1287, 1329, 1384, 1409, 1418, 1442, 1459, 1507, 1512, 1782, 1818, 2929, 3040, 3055, 3060, 3116, 3118, 3126, 3773
Zero-point energy: 80.7 kcal/mol
Entropy at 298.15 K (vibrations below 60 cm^-1 counted as 60): 386.0 J/(mol K)
Rotational constants (GHz): 3.226, 1.433, 1.224

16
C5H8O3
O -1.8324 -0.6737 1.0594
H 1.5958 -0.4048 -0.6522
H 0.0415 1.5283 -0.0852
C -0.6493 0.5291 -1.8594
C -0.3211 0.5366 -0.3657
H -0.9909 -0.4576 -2.1721
H 0.2312 0.7876 -2.4447
H -2.3532 1.1132 0.3062
O 0.9893 0.5764 2.1281
C 1.1882 -0.3707 1.4133
H -1.4328 1.2488 -2.0944
H 2.1746 -1.2676 2.7153
H 0.3319 -1.5127 -0.1494
C -1.5985 0.3122 0.4048
O 1.9059 -1.4404 1.8044
C 0.7197 -0.5049 -0.0085

### N#CN[C@@H]1CC[C@@H](/C=N/[C@@H]2CCCCSC2)COC[C@H]1C=O, C16H25N3O2S

Frequencies (harmonic, cm-1): 7, 27, 36, 42, 62, 72, 97, 113, 131, 148, 152, 186, 191, 221, 226, 240, 257, 266, 277, 292, 306, 321, 363, 386, 396, 424, 432, 489, 493, 498, 502, 526, 543, 580, 660, 684, 703, 719, 736, 747, 777, 785, 802, 837, 856, 869, 895, 905, 920, 935, 940, 948, 968, 980, 987, 994, 1010, 1038, 1060, 1073, 1092, 1111, 1114, 1127, 1129, 1151, 1155, 1163, 1195, 1197, 1207, 1221, 1225, 1248, 1265, 1269, 1283, 1285, 1299, 1306, 1326, 1329, 1335, 1354, 1357, 1360, 1367, 1379, 1390, 1391, 1399, 1399, 1409, 1413, 1417, 1424, 1441, 1451, 1468, 1474, 1487, 1495, 1497, 1500, 1503, 1506, 1510, 1725, 1769, 2283, 2933, 2936, 2967, 2982, 2995, 3016, 3018, 3024, 3024, 3031, 3034, 3043, 3044, 3049, 3066, 3069, 3072, 3081, 3082, 3095, 3096, 3103, 3108, 3122, 3544
Zero-point energy: 252.8 kcal/mol
Entropy at 298.15 K (vibrations below 60 cm^-1 counted as 60): 643.3 J/(mol K)
Rotational constants (GHz): 0.506, 0.120, 0.113

47
C16H25N3O2S
H -0.3203 -0.4796 -5.4346
H -1.5073 0.9834 2.1226
H -1.2031 -3.5120 4.8783
C -0.4348 0.5173 -4.9730
H -3.4358 -2.5763 3.9833
C 0.4994 -1.4098 3.7003
C 0.0291 0.6101 -3.5403
H 1.6396 -1.1158 -2.1746
C 0.2799 2.1136 -1.4808
N 0.5600 2.9486 -3.7774
O -0.9114 1.4269 -5.6119
H -2.3200 -1.4317 4.6989
C -0.0443 -2.7603 3.2190
C 1.1306 -0.9166 -1.2271
S -2.5497 -1.1042 2.3665
C -0.1882 1.9913 -2.9290
C -0.6449 -0.5417 -2.7807
C -2.4554 -2.1176 3.8610
N 1.0807 5.2101 -2.8411
H 2.8652 0.0016 -0.4372
C -1.3680 -3.1909 3.8456
C 1.7990 0.2513 -0.5129
H 1.2090 -1.8063 -0.6032
H -0.4261 1.5800 -0.8492
H 1.6270 1.2970 1.4333
H -1.7356 -4.0631 3.3026
O -0.2526 -0.6743 -1.4414
H 0.2104 3.1677 -1.2111
H 0.6594 0.6692 3.2211
H 0.1988 2.9702 -4.7221
H 2.2396 2.3361 -0.6118
C 1.7109 1.6076 -1.2287
H 2.2688 1.5686 -2.1666
H -1.2567 2.2263 -2.9709
H -0.1521 -2.7200 2.1364
C -1.3516 0.1660 2.8277
H -1.6214 0.5310 3.8211
C 1.2974 0.3921 0.9009
H 0.1795 -1.2051 4.7265
H -1.7238 -0.3831 -2.7534
N 0.5513 -0.4671 1.4542
C 0.8079 4.1726 -3.2867
H -0.4580 -1.4731 -3.3310
H 1.1059 0.4089 -3.5798
C 0.1295 -0.2101 2.8213
H 1.5899 -1.4518 3.7234
H 0.6922 -3.5366 3.4323

### N#CN[C@@H]1CC[C@@H](/C=N\[C@@H]2CCCCSC2)COC[C@H]1C=O, C16H25N3O2S

Frequencies (harmonic, cm-1): 9, 26, 38, 56, 70, 72, 85, 104, 128, 134, 155, 171, 196, 216, 225, 231, 246, 275, 276, 292, 317, 337, 364, 378, 388, 396, 421, 473, 486, 502, 526, 565, 593, 624, 628, 677, 680, 686, 711, 735, 761, 793, 802, 852, 855, 857, 893, 907, 920, 926, 929, 947, 971, 973, 993, 1028, 1032, 1044, 1062, 1075, 1083, 1112, 1117, 1126, 1130, 1142, 1161, 1164, 1180, 1198, 1204, 1219, 1224, 1256, 1261, 1278, 1283, 1298, 1302, 1309, 1323, 1328, 1331, 1340, 1353, 1358, 1370, 1381, 1389, 1394, 1397, 1401, 1410, 1414, 1422, 1422, 1431, 1451, 1461, 1467, 1486, 1487, 1492, 1495, 1504, 1504, 1528, 1706, 1773, 2278, 2934, 2970, 2998, 3002, 3016, 3019, 3022, 3026, 3031, 3032, 3043, 3051, 3060, 3068, 3070, 3072, 3075, 3088, 3088, 3091, 3098, 3104, 3107, 3111, 3554
Zero-point energy: 253.0 kcal/mol
Entropy at 298.15 K (vibrations below 60 cm^-1 counted as 60): 646.4 J/(mol K)
Rotational constants (GHz): 0.567, 0.105, 0.095

47
C16H25N3O2S
H -2.4808 -3.4445 0.1456
N -0.0889 -4.8373 3.4965
C -0.8526 -4.7824 2.6223
O -2.8532 -0.8472 0.2539
C 4.1281 3.3992 -0.7199
H 2.2421 0.3430 0.0661
C -0.4294 -2.0071 -0.7933
C -2.0402 -0.0265 -0.5596
C 3.4368 4.3146 -1.7277
H 1.5821 4.7038 -2.6976
C 2.3503 1.4202 -0.0706
H 0.5385 -2.1811 -1.2680
H -4.5313 -2.0795 2.8240
H -1.9834 -2.4839 2.9793
C -0.4444 -2.8569 0.4874
C 1.0988 3.4796 -0.9978
C -3.9268 -2.7998 2.2442
C -2.4895 -2.3912 2.0083
H 0.2895 1.8394 0.0855
H 3.4033 5.3179 -1.2928
H 0.1116 -3.7689 0.2693
C -0.5804 -0.4873 -0.6377
H 4.0522 4.3844 -2.6259
H -3.0825 -0.3212 2.2353
O -4.4175 -3.8319 1.8538
C 2.0340 3.8800 -2.1435
H -1.1833 -2.3807 -1.4919
H 5.2045 3.5652 -0.7341
H -2.0825 1.0170 -0.2273
H -0.0380 -0.1780 0.2563
C 1.0640 1.9799 -0.6800
H 3.7898 3.6056 0.2970
S 3.8849 1.6294 -0.9985
H 1.3415 4.0286 -0.0827
N -1.6780 -4.6798 1.5683
C -1.8131 -3.3223 0.9958
C 0.0272 0.2003 -1.8408
H 2.4985 1.8636 0.9167
H -2.4891 -0.0800 -1.5517
N 0.7325 1.2544 -1.9015
H -1.4151 -0.5558 1.7205
H 2.0998 3.0416 -2.8348
H 0.1112 -2.3529 1.2833
H -0.1891 -0.2880 -2.7935
H 0.0775 3.7604 -1.2614
C -2.4310 -0.9304 1.6001
H -2.5785 -5.1133 1.7232